Tautomers (computed, isolated molecules, 298.15 K, ±0.02 eV)

| tautomer A | tautomer B | ΔH (A to B) (eV) | ΔG (A to B) (eV) | B at equilibrium (%) |
| --- | --- | --- | --- | --- |
| OC1=CC(O)CN1Cc1ccccc1 | O=C1CC(O)CN1Cc1ccccc1 | -1.132 | -1.158 | >99 |
| N=C1Cc2cccc(Cc3ccccc3)c2N1 | Nc1cc2cccc(Cc3ccccc3)c2[nH]1 | -0.083 | -0.085 | 97 |
| NC1=Nc2c(cccc2Cc2ccccc2)C1 | Nc1cc2cccc(Cc3ccccc3)c2[nH]1 | -0.011 | -0.013 | 62 |
| CSCOC(O)=C(O)C(=O)O | CSCOC(=O)C(O)C(=O)O | -0.574 | -0.563 | >99 |
| CSCOC(=O)C(=O)C(O)O | CSCOC(=O)C(O)C(=O)O | -0.863 | -0.818 | >99 |
| CSCOC(O)C(=O)C(=O)O | CSCOC(=O)C(O)C(=O)O | -0.691 | -0.685 | >99 |
| CSCOC(=O)C(O)=C(O)O | CSCOC(=O)C(O)C(=O)O | -0.488 | -0.480 | >99 |
| C#CN1CCCC=C1O | C#CN1CCCCC1=O | -0.824 | -0.813 | >99 |
| N#Cc1ncc(C(F)(F)F)[nH]1 | N#Cc1nc(C(F)(F)F)c[nH]1 | -0.106 | -0.105 | 98 |
| COC(=O)C1=CCC(=N)N1 | COC(=O)c1ccc(N)[nH]1 | -0.488 | -0.477 | >99 |
| COC(=O)C1C=CC(N)=N1 | COC(=O)c1ccc(N)[nH]1 | -0.572 | -0.582 | >99 |
| COC(O)=C1C=CC(N)=N1 | COC(=O)c1ccc(N)[nH]1 | -0.888 | -0.906 | >99 |
| COC(=O)C1C=CC(=N)N1 | COC(=O)c1ccc(N)[nH]1 | -0.613 | -0.629 | >99 |